Calculated positions (Å), a relaxed molecule. Atoms in the order of the SMILES, hydrogens last

# C#CCCO[P@@](C)(=O)OC

Bonds of each atom but hydrogen, with their lengths:
C1: C2 1.205, H11 1.062
C2: C1 1.205, C3 1.460
C3: C2 1.460, C4 1.522, H12 1.090, H13 1.089
C4: C3 1.522, O5 1.434, H14 1.086, H15 1.090
O5: C4 1.434, P6 1.594
P6: O5 1.594, C7 1.779, O8 1.462, O9 1.578
C7: P6 1.779, H16 1.087, H17 1.088, H18 1.087
O8: P6 1.462
O9: P6 1.578, C10 1.434
C10: O9 1.434, H19 1.089, H20 1.084, H21 1.088

Angles: C1–C2–C3 178°, C2–C3–C4 110°, C3–C4–O5 110°, C4–O5–P6 119°, O5–P6–C7 106°, O5–P6–O8 113°, O5–P6–O9 102°, C7–P6–O8 116°, C7–P6–O9 102°, O8–P6–O9 117°, P6–O9–C10 118°

21
C#CCCO[P@@](C)(=O)OC
C 0.947 -1.292 -4.164
C 0.965 -0.806 -3.062
C 0.924 -0.213 -1.728
C -0.516 0.048 -1.310
O -0.556 0.738 -0.053
P -0.534 -0.109 1.297
C -2.229 -0.248 1.820
O 0.197 -1.369 1.172
O 0.033 0.943 2.327
C 1.433 1.248 2.269
H 0.951 -1.728 -5.132
H 1.472 0.729 -1.722
H 1.383 -0.881 -1.001
H -1.013 0.697 -2.025
H -1.061 -0.894 -1.247
H -2.680 0.736 1.917
H -2.773 -0.826 1.076
H -2.270 -0.771 2.772
H 1.655 1.799 1.356
H 1.651 1.865 3.133
H 2.019 0.332 2.304